Computed conformers (isolated molecules, atoms numbered as in the SMILES, hydrogens last, machine-learned potential, ±0.1 kcal/mol):

acetamidocyclobutane (CC(=O)NC1CCC1)

conformer: shape, relative energy (kcal/mol)
1: C1-C2-N4-C5 -176°; C2-N4-C5-C6 112°, 0.00
2: C1-C2-N4-C5 178°; C2-N4-C5-C6 -53°, 0.68
3: C1-C2-N4-C5 -178°; C2-N4-C5-C6 -172°, 1.74
4: C1-C2-N4-C5 11°; C2-N4-C5-C6 -166°, 1.89

CC(=O)N[C@@H]1CC[C@@H]1C(C)(C)C

1: C1-C2-N4-C5 178°; C2-N4-C5-C6 -157°; C7-C8-C9-C10 -174°, 0.00
2: C1-C2-N4-C5 176°; C2-N4-C5-C6 -156°; C7-C8-C9-C10 68°, 0.18
3: C1-C2-N4-C5 8°; C2-N4-C5-C6 -164°; C7-C8-C9-C10 -174°, 1.57

CC(=O)N[C@@H]1CC[C@H]1C(C)(C)C

1: C1-C2-N4-C5 -176°; C2-N4-C5-C6 -147°; C7-C8-C9-C10 56°, 0.00
2: C1-C2-N4-C5 -180°; C2-N4-C5-C6 -147°; C7-C8-C9-C10 -61°, 0.27
3: C1-C2-N4-C5 177°; C2-N4-C5-C6 57°; C7-C8-C9-C10 -66°, 1.95
4: C1-C2-N4-C5 3°; C2-N4-C5-C6 -131°; C7-C8-C9-C10 176°, 2.81
5: C1-C2-N4-C5 -7°; C2-N4-C5-C6 -103°; C7-C8-C9-C10 174°, 2.94

CC(=O)N[C@@H]1CC[C@@H]1C(F)(F)F

1: C1-C2-N4-C5 -170°; C2-N4-C5-C6 -165°; C7-C8-C9-F10 68°, 0.00
2: C1-C2-N4-C5 -173°; C2-N4-C5-C6 -157°; C7-C8-C9-F10 -172°, 0.01
3: C1-C2-N4-C5 -176°; C2-N4-C5-C6 -150°; C7-C8-C9-F10 67°, 0.19
4: C1-C2-N4-C5 -179°; C2-N4-C5-C6 -78°; C7-C8-C9-F10 -169°, 2.53
5: C1-C2-N4-C5 10°; C2-N4-C5-C6 -169°; C7-C8-C9-F10 68°, 3.20

CC(=O)N[C@@H]1CC[C@H]1C(F)(F)F

1: C1-C2-N4-C5 179°; C2-N4-C5-C6 56°; C7-C8-C9-F10 -69°, 0.00
2: C1-C2-N4-C5 175°; C2-N4-C5-C6 57°; C7-C8-C9-F10 -69°, 0.01
3: C1-C2-N4-C5 -173°; C2-N4-C5-C6 -72°; C7-C8-C9-F10 -70°, 1.36
4: C1-C2-N4-C5 9°; C2-N4-C5-C6 -153°; C7-C8-C9-F10 54°, 2.47
5: C1-C2-N4-C5 175°; C2-N4-C5-C6 170°; C7-C8-C9-F10 170°, 3.33

CC(=O)N[C@@H]1CC[C@H]1Cl

1: C1-C2-N4-C5 176°; C2-N4-C5-C6 55°, 0.00
2: C1-C2-N4-C5 -178°; C2-N4-C5-C6 -120°, 1.09
3: C1-C2-N4-C5 176°; C2-N4-C5-C6 -106°, 1.15
4: C1-C2-N4-C5 9°; C2-N4-C5-C6 -158°, 2.13